Dissociation curves of S=CCCl and C#N, Cl···C, calculated (gas phase, molecules kept rigid in the shapes that they have in contact, zero with the same shapes far apart, from a machine-learned potential, ±0.4 kJ/mol)

{"distance_angstrom": 2.99, "energy_kj_per_mol": -7.4}
{"distance_angstrom": 3.19, "energy_kj_per_mol": -13.6}
{"distance_angstrom": 3.39, "energy_kj_per_mol": -15.0}
{"distance_angstrom": 3.59, "energy_kj_per_mol": -14.2}
{"distance_angstrom": 3.79, "energy_kj_per_mol": -12.5}
{"distance_angstrom": 4.09, "energy_kj_per_mol": -9.8}
{"distance_angstrom": 4.39, "energy_kj_per_mol": -7.5}
{"distance_angstrom": 4.89, "energy_kj_per_mol": -4.8}
{"distance_angstrom": 5.39, "energy_kj_per_mol": -3.1}
{"distance_angstrom": 6.39, "energy_kj_per_mol": -1.4}
{"distance_angstrom": 7.39, "energy_kj_per_mol": -0.7}
{"distance_angstrom": 9.39, "energy_kj_per_mol": -0.2}